Calculated geometry (gas phase, Å, at the energy minimum):

20
C7H8O3S2
C -1.35 -0.30 -0.70
H 0.37 -0.34 -1.95
C -1.50 -1.53 -0.15
H -4.32 0.11 0.35
C -2.82 -1.55 0.40
H -0.76 -2.30 -0.12
C 2.97 0.87 1.32
S 0.36 2.46 0.38
H 2.33 0.82 2.19
O 1.75 -1.20 0.32
H -3.31 -2.36 0.91
S 2.17 0.12 -0.06
H 3.86 0.27 1.46
O -2.47 0.45 -0.53
H 3.23 1.90 1.07
C 0.67 1.07 -0.36
O 2.98 0.30 -1.23
C -0.21 0.38 -1.38
C -3.36 -0.33 0.14
H -0.59 1.14 -2.06

Structure: CS(=O)(=O)C(=S)Cc1ccco1

33
C13H13N5S2
C -2.79 0.38 2.94
C 1.55 1.34 -2.89
C -1.31 0.45 1.02
N 2.31 -4.24 -0.17
C 0.56 2.17 -0.41
N 1.92 -2.19 -0.50
N 2.88 -3.08 -0.22
H 1.92 1.01 -3.85
C -0.56 1.40 1.94
H -3.70 0.77 2.50
C -2.04 -0.51 1.95
H -2.05 1.03 0.45
C -0.57 -2.31 -0.99
H -2.72 -1.16 1.41
C 0.75 -2.84 -0.63
H -1.31 -1.13 2.48
H 0.43 -0.70 0.68
N 0.98 -4.13 -0.44
C 0.37 0.84 -0.82
H 1.42 4.07 -0.90
C 1.76 2.65 -2.47
C 0.86 0.46 -2.07
C -0.33 -0.19 0.06
H 2.30 3.35 -3.09
H 0.34 0.92 2.33
C 1.26 3.05 -1.24
H -1.19 -3.02 -1.53
H 0.67 -0.54 -2.43
N -1.07 -1.16 -0.75
H 2.14 -1.22 -0.64
S -0.08 2.90 1.07
S -1.67 1.77 3.33
H -3.04 -0.14 3.86

Structure: C(=N/[C@H]1c2ccccc2S[C@H]2SCC[C@@H]21)/c1nnn[nH]1